**Bond dissociation enthalpies, computed (isolated molecules, 298.15 K, some bonds left out, ±0.5 kcal/mol)**

**N#CCC[N+](=O)[O-]**

bond,radicals formed,bond dissociation enthalpy (kcal/mol)
C-C,[C]#N + [CH2]C[N+](=O)[O-],118.1
C-C,[CH2]C#N + [CH2][N+](=O)[O-],80.3
C-H,N#C[CH]C[N+](=O)[O-] + hydrogen atom ([H]),94.0
C-H,N#CC[CH][N+](=O)[O-] + hydrogen atom ([H]),97.7
C-N,[CH2]CC#N + O=[N+][O-],59.0

**O=C(NC1CCOC2CCC2C1)c1ccccn1**

bond,radicals formed,bond dissociation enthalpy (kcal/mol)
C-N,O=[C]c1ccccn1 + [NH]C1CCOC2CCC2C1,104.5
C-N,[NH]C(=O)c1ccccn1 + [CH]1CCOC2CCC2C1,100.8
C-C,O=[C]NC1CCOC2CCC2C1 + [c]1ccccn1,100.8
N-H,O=C([N]C1CCOC2CCC2C1)c1ccccn1 + hydrogen atom ([H]),112.9
C-H,O=C(N[C]1CCOC2CCC2C1)c1ccccn1 + hydrogen atom ([H]),92.2
C-H,O=C(NC1[CH]COC2CCC2C1)c1ccccn1 + hydrogen atom ([H]),100.6
C-H,O=C(NC1C[CH]OC2CCC2C1)c1ccccn1 + hydrogen atom ([H]),95.2
C-H,O=C(NC1CCO[C]2CCC2C1)c1ccccn1 + hydrogen atom ([H]),94.6
C-H,O=C(NC1CCOC2[CH]CC2C1)c1ccccn1 + hydrogen atom ([H]),100.8
C-H,O=C(NC1CCOC2C[CH]C2C1)c1ccccn1 + hydrogen atom ([H]),100.3
C-H,O=C(NC1CCOC2CC[C]2C1)c1ccccn1 + hydrogen atom ([H]),98.4
C-H,O=C(NC1[CH]C2CCC2OCC1)c1ccccn1 + hydrogen atom ([H]),99.3
C-H,O=C(NC1CCOC2CCC2C1)c1[c]cccn1 + hydrogen atom ([H]),115.5
C-H,O=C(NC1CCOC2CCC2C1)c1c[c]ccn1 + hydrogen atom ([H]),112.1
C-H,O=C(NC1CCOC2CCC2C1)c1cc[c]cn1 + hydrogen atom ([H]),113.7
C-H,O=C(NC1CCOC2CCC2C1)c1ccc[c]n1 + hydrogen atom ([H]),108.0

**FC(F)(F)CCc1cccc(C(F)(F)F)c1**

bond,radicals formed,bond dissociation enthalpy (kcal/mol)
C-F,fluorine atom ([F]) + F[C](F)CCc1cccc(C(F)(F)F)c1,127.5
C-C,F[C](F)F + [CH2]Cc1cccc(C(F)(F)F)c1,101.5
C-C,[CH2]C(F)(F)F + [CH2]c1cccc(C(F)(F)F)c1,80.7
C-C,[CH2]CC(F)(F)F + FC(F)(F)c1c[c]ccc1,103.8
C-C,FC(F)(F)CCc1c[c]ccc1 + F[C](F)F,110.3
C-F,F[C](F)c1cccc(CCC(F)(F)F)c1 + fluorine atom ([F]),119.1
C-H,FC(F)(F)[CH]Cc1cccc(C(F)(F)F)c1 + hydrogen atom ([H]),102.7
C-H,FC(F)(F)C[CH]c1cccc(C(F)(F)F)c1 + hydrogen atom ([H]),89.1
C-H,FC(F)(F)CCc1[c]ccc(C(F)(F)F)c1 + hydrogen atom ([H]),113.1
C-H,FC(F)(F)CCc1c[c]cc(C(F)(F)F)c1 + hydrogen atom ([H]),113.4
C-H,FC(F)(F)CCc1cc[c]c(C(F)(F)F)c1 + hydrogen atom ([H]),114.6
C-H,FC(F)(F)CCc1[c]c(C(F)(F)F)ccc1 + hydrogen atom ([H]),114.1

**O=CCC(=O)C(F)F**

bond,radicals formed,bond dissociation enthalpy (kcal/mol)
C-C,formyl radical ([CH]=O) + [CH2]C(=O)C(F)F,74.4
C-C,[CH2]C=O + O=[C]C(F)F,77.8
C-C,O=[C]CC=O + F[CH]F,82.0
C-F,O=CCC(=O)[CH]F + fluorine atom ([F]),107.2
C-H,O=[C]CC(=O)C(F)F + hydrogen atom ([H]),90.2
C-H,O=C[CH]C(=O)C(F)F + hydrogen atom ([H]),89.8
C-H,O=CCC(=O)[C](F)F + hydrogen atom ([H]),93.5

**O=C(OCOC1(OCCCO)CC1)C12CNCC1CCCN2**

bond,radicals formed,bond dissociation enthalpy (kcal/mol)
C-O,O=[C]C12CNCC1CCCN2 + [O]COC1(OCCCO)CC1,96.7
C-O,[O]COC(=O)C12CNCC1CCCN2 + OCCCO[C]1CC1,95.1
C-O,O=C(OCO[C]1CC1)C12CNCC1CCCN2 + [O]CCCO,97.6
C-C,[CH2]OC1(OCOC(=O)C23CNCC2CCCN3)CC1 + [CH2]CO,89.9
C-C,[CH2]COC1(OCOC(=O)C23CNCC2CCCN3)CC1 + [CH2]O,88.4
C-O,[CH2]CCOC1(OCOC(=O)C23CNCC2CCCN3)CC1 + hydroxyl radical ([OH]),94.1
C-C,O=[C]OCOC1(OCCCO)CC1 + C1CN[C]2CNCC2C1,87.9
C-H,O=C(O[CH]OC1(OCCCO)CC1)C12CNCC1CCCN2 + hydrogen atom ([H]),100.4
C-H,O=C(OCOC1(O[CH]CCO)CC1)C12CNCC1CCCN2 + hydrogen atom ([H]),97.6
C-H,O=C(OCOC1(OC[CH]CO)CC1)C12CNCC1CCCN2 + hydrogen atom ([H]),100.8
C-H,O=C(OCOC1(OCC[CH]O)CC1)C12CNCC1CCCN2 + hydrogen atom ([H]),95.3
O-H,[O]CCCOC1(OCOC(=O)C23CNCC2CCCN3)CC1 + hydrogen atom ([H]),105.4
C-H,O=C(OCOC1(OCCCO)[CH]C1)C12CNCC1CCCN2 + hydrogen atom ([H]),110.0
C-H,O=C(OCOC1(OCCCO)CC1)C12[CH]NCC1CCCN2 + hydrogen atom ([H]),91.1
N-H,O=C(OCOC1(OCCCO)CC1)C12C[N]CC1CCCN2 + hydrogen atom ([H]),91.8
C-H,O=C(OCOC1(OCCCO)CC1)C12CN[CH]C1CCCN2 + hydrogen atom ([H]),91.9
C-H,O=C(OCOC1(OCCCO)CC1)C12CNC[C]1CCCN2 + hydrogen atom ([H]),96.7
C-H,O=C(OCOC1(OCCCO)CC1)C12CNCC1[CH]CCN2 + hydrogen atom ([H]),98.3
C-H,O=C(OCOC1(OCCCO)CC1)C12CNCC1C[CH]CN2 + hydrogen atom ([H]),100.1
C-H,O=C(OCOC1(OCCCO)CC1)C12CNCC1CC[CH]N2 + hydrogen atom ([H]),93.0
N-H,O=C(OCOC1(OCCCO)CC1)C12CNCC1CCC[N]2 + hydrogen atom ([H]),98.2

**CN(C)CC(O)O**

bond,radicals formed,bond dissociation enthalpy (kcal/mol)
C-N,methyl radical ([CH3]) + C[N]CC(O)O,78.5
C-N,C[N]C + [CH2]C(O)O,82.2
C-C,[CH2]N(C)C + O[CH]O,84.5
C-O,CN(C)C[CH]O + hydroxyl radical ([OH]),98.0
C-H,[CH2]N(C)CC(O)O + hydrogen atom ([H]),94.9
C-H,CN(C)[CH]C(O)O + hydrogen atom ([H]),95.3
C-H,CN(C)C[C](O)O + hydrogen atom ([H]),94.3